**Computed geometry (isolated molecules, Å, at the energy minimum)**

27
C9H9N7OS
C 1.1653 -2.3349 2.8482
O -1.8287 -1.2884 -1.8863
N -2.3923 0.8474 -2.3561
C 0.9318 -1.4969 1.7750
C 3.3265 -1.6302 2.9065
C -1.5772 -0.1095 -1.7323
H -0.4370 1.3610 -0.8898
H 2.3795 0.1823 -0.6035
N -0.5504 0.3653 -0.9989
H 0.3926 -2.9676 3.2671
C -2.3293 2.2069 -2.3274
H -3.1406 0.4488 -2.8988
S -1.8125 4.4748 -1.9641
C 2.0130 -0.7410 1.3269
H 0.5707 -1.3630 -0.9998
H 1.4093 1.1354 0.5225
C -0.2918 -1.2028 0.9571
N 3.2212 -0.7847 1.8730
H -0.9311 -0.4780 1.4682
H -0.8953 -2.0746 0.7163
H 4.2998 -1.6930 3.3739
N -3.1091 4.1682 -2.9385
N -1.4418 2.9203 -1.6648
N 2.3744 -2.4050 3.4219
C 1.6128 0.1207 0.1647
N -3.2799 2.8966 -3.0527
C 0.3200 -0.5581 -0.3084
SMILES: O=C(Nc1nnsn1)N[C@@H]1Cc2cncnc2C1

23
C9H6F2N4OS
F -2.1249 1.9914 -2.4651
C 2.1566 1.9863 -0.0129
H -2.5686 1.1345 -0.7260
H 3.1473 2.2038 0.3587
H 1.0357 -1.7006 0.4153
C -0.6219 -0.4986 0.6479
N -1.4658 -3.0261 1.9886
H 2.1286 3.6239 -1.3965
C -0.4170 1.4330 -0.9471
N 0.5190 -3.9152 1.2221
H 1.8821 0.2956 1.2784
C 1.5833 2.7835 -0.9920
F -1.7783 -0.1235 -2.0449
S -1.4712 -4.5955 2.3906
C 0.3016 2.5044 -1.4591
C 0.1617 0.6233 0.0399
C 1.4467 0.9042 0.4970
C -0.3262 -2.8382 1.3653
O -1.7867 -0.4027 0.9511
H -0.1427 3.1179 -2.2274
N 0.0039 -4.9735 1.7531
N 0.1274 -1.6455 0.8453
C -1.7906 1.1175 -1.4822
SMILES: O=C(Nc1nnsn1)c1ccccc1C(F)F